# Reaction energies (computed, gas phase, 298.15 K, ±0.04 eV)

reaction: type, reaction enthalpy (eV), Gibbs energy of reaction (eV)
- CC(=O)NCC=Cc1cccc(CO)c1 + Cl = CC(=O)NCCC(Cl)c1cccc(CO)c1: addition of hydrogen chloride to the C=C bond, -0.503, -0.013
- CC(=O)NCC=Cc1cccc(CO)c1 + ClCl = CC(=O)NCC=Cc1cccc(C(O)Cl)c1 + Cl: chlorination of a saturated carbon, -1.291, -1.348
- COC(=O)c1cccc(S(=O)(=O)NCSC)c1 + ClCl = COC(=O)c1cc(S(=O)(=O)NCSC)ccc1Cl + Cl: chlorination of the aromatic ring, -1.020, -0.996
- COC(=O)c1cccc(S(=O)(=O)NCSC)c1 + C = COC=O + CSCNS(=O)(=O)c1cccc(C)c1: exchange of groups with methane, 0.385, 0.249
- OCc1nc(O)cc(-c2ccccc2)n1 + ClCl = OCc1nc(O)cc(-c2ccc(Cl)cc2)n1 + Cl: chlorination of the aromatic ring, -1.266, -1.243
- OCc1nc(O)cc(-c2ccccc2)n1 = O=Cc1nc(O)cc(-c2ccccc2)n1 + [H][H]: loss of hydrogen from the alcohol, 0.968, 0.591